Computed tautomeric equilibria (isolated molecules, 298.15 K, ±4 kJ/mol)

| tautomer A | tautomer B | ΔH (A to B) (kJ/mol) | ΔG (A to B) (kJ/mol) |
| --- | --- | --- | --- |
| CS(=O)(=O)C1CCCc2ncnc(C(=O)NC3CC3)c21 | CS(=O)(=O)C1CCCc2ncnc(C(O)=NC3CC3)c21 | 46.8 | 45.2 |
| CS(=O)(=O)C1CCOCC1SCc1cncc2nc(S)ccc12 | CS(=O)(=O)C1CCOCC1SCc1cncc2[nH]c(=S)ccc12 | -12.3 | -12.3 |